# Bonds broken and formed, calculated (isolated molecules, 298.15 K, bond dissociation enthalpies in kJ/mol, from a machine-learned potential, ±1.8 kJ/mol)

ClCn1cccc1 + C (methane) -> CCn1cccc1 + Cl (hydrogen chloride); broken C-Cl in ClCn1cccc1 321, C-H in C (methane) 438; formed C-C in CCn1cccc1 348, Cl-H in Cl (hydrogen chloride) 431; ΔH 759 - 779 = -20 kJ/mol

Cln1cccc1 + [H][H] (hydrogen) -> Cl (hydrogen chloride) + c1cc[nH]c1 (pyrrole); broken Cl-N in Cln1cccc1 202, H-H in [H][H] (hydrogen) 435; formed Cl-H in Cl (hydrogen chloride) 431, N-H in c1cc[nH]c1 (pyrrole) 398; ΔH 637 - 829 = -192 kJ/mol